Computed conformers (isolated molecules, atoms numbered as in the SMILES, hydrogens last, ±0.1 kcal/mol)

**C=C[C@@H](C#N)OC/C=C/c1ccncc1**

conformer: shape | relative energy (kcal/mol)
1: C1-C2-C3-C4 3°; C2-C3-O6-C7 176°; C3-O6-C7-C8 -63°; O6-C7-C8-C9 118°; C8-C9-C10-C11 167° | 0.00
2: C1-C2-C3-C4 3°; C2-C3-O6-C7 172°; C3-O6-C7-C8 -65°; O6-C7-C8-C9 120°; C8-C9-C10-C11 -8° | 0.03
3: C1-C2-C3-C4 -125°; C2-C3-O6-C7 180°; C3-O6-C7-C8 -62°; O6-C7-C8-C9 117°; C8-C9-C10-C11 8° | 0.54
4: C1-C2-C3-C4 2°; C2-C3-O6-C7 153°; C3-O6-C7-C8 62°; O6-C7-C8-C9 -124°; C8-C9-C10-C11 153° | 0.78
5: C1-C2-C3-C4 2°; C2-C3-O6-C7 169°; C3-O6-C7-C8 175°; O6-C7-C8-C9 125°; C8-C9-C10-C11 -10° | 1.12

**C=C[C@@H](C)OC/C=C\Br**

1: C1-C2-C3-C4 122°; C2-C3-O5-C6 77°; C3-O5-C6-C7 80°; O5-C6-C7-C8 -123° | 0.00
2: C1-C2-C3-C4 122°; C2-C3-O5-C6 70°; C3-O5-C6-C7 179°; O5-C6-C7-C8 -165° | 0.56
3: C1-C2-C3-C4 120°; C2-C3-O5-C6 68°; C3-O5-C6-C7 175°; O5-C6-C7-C8 150° | 0.64
4: C1-C2-C3-C4 -108°; C2-C3-O5-C6 78°; C3-O5-C6-C7 -174°; O5-C6-C7-C8 135° | 1.18
5: C1-C2-C3-C4 119°; C2-C3-O5-C6 63°; C3-O5-C6-C7 -95°; O5-C6-C7-C8 135° | 1.23

**C=C[C@@H](C)OC/C=C/C(=O)O**

1: C1-C2-C3-C4 122°; C2-C3-O5-C6 74°; C3-O5-C6-C7 83°; O5-C6-C7-C8 6°; C7-C8-C9-O10 0° | 0.00
2: C1-C2-C3-C4 -106°; C2-C3-O5-C6 79°; C3-O5-C6-C7 -174°; O5-C6-C7-C8 3°; C7-C8-C9-O10 -178° | 0.61
3: C1-C2-C3-C4 121°; C2-C3-O5-C6 69°; C3-O5-C6-C7 175°; O5-C6-C7-C8 134°; C7-C8-C9-O10 0° | 1.03
4: C1-C2-C3-C4 122°; C2-C3-O5-C6 71°; C3-O5-C6-C7 -174°; O5-C6-C7-C8 -131°; C7-C8-C9-O10 1° | 1.05
5: C1-C2-C3-C4 121°; C2-C3-O5-C6 69°; C3-O5-C6-C7 175°; O5-C6-C7-C8 134°; C7-C8-C9-O10 -179° | 1.16

**C=C[C@@H](C)OC/C=C\C(=O)O**

1: C1-C2-C3-C4 120°; C2-C3-O5-C6 69°; C3-O5-C6-C7 177°; O5-C6-C7-C8 -180°; C7-C8-C9-O10 0° | 0.00
2: C1-C2-C3-C4 -106°; C2-C3-O5-C6 79°; C3-O5-C6-C7 -179°; O5-C6-C7-C8 180°; C7-C8-C9-O10 1° | 0.65
3: C1-C2-C3-C4 120°; C2-C3-O5-C6 68°; C3-O5-C6-C7 76°; O5-C6-C7-C8 -168°; C7-C8-C9-O10 -7° | 0.86
4: C1-C2-C3-C4 122°; C2-C3-O5-C6 70°; C3-O5-C6-C7 74°; O5-C6-C7-C8 -160°; C7-C8-C9-O10 -10° | 0.87
5: C1-C2-C3-C4 111°; C2-C3-O5-C6 166°; C3-O5-C6-C7 -176°; O5-C6-C7-C8 -178°; C7-C8-C9-O10 -1° | 1.73

**C=C[C@@H](C)OC/C=C/C(F)F**

1: C1-C2-C3-C4 121°; C2-C3-O5-C6 65°; C3-O5-C6-C7 67°; O5-C6-C7-C8 -124°; C7-C8-C9-F10 124° | 0.00
2: C1-C2-C3-C4 120°; C2-C3-O5-C6 70°; C3-O5-C6-C7 -179°; O5-C6-C7-C8 1°; C7-C8-C9-F10 125° | 0.29
3: C1-C2-C3-C4 122°; C2-C3-O5-C6 74°; C3-O5-C6-C7 83°; O5-C6-C7-C8 7°; C7-C8-C9-F10 6° | 0.51
4: C1-C2-C3-C4 122°; C2-C3-O5-C6 70°; C3-O5-C6-C7 177°; O5-C6-C7-C8 132°; C7-C8-C9-F10 126° | 0.60
5: C1-C2-C3-C4 117°; C2-C3-O5-C6 151°; C3-O5-C6-C7 -82°; O5-C6-C7-C8 -5°; C7-C8-C9-F10 122° | 1.50

**C=C[C@@H](C)OC/C=C\CCO**

1: C1-C2-C3-C4 118°; C2-C3-O5-C6 75°; C3-O5-C6-C7 76°; O5-C6-C7-C8 -120°; C7-C8-C9-C10 132° | 0.00
2: C1-C2-C3-C4 123°; C2-C3-O5-C6 71°; C3-O5-C6-C7 177°; O5-C6-C7-C8 88°; C7-C8-C9-C10 -33°; hydrogen bond O11-H···O5 1.95 Å | 0.41
3: C1-C2-C3-C4 -123°; C2-C3-O5-C6 156°; C3-O5-C6-C7 -74°; O5-C6-C7-C8 118°; C7-C8-C9-C10 99° | 1.34
4: C1-C2-C3-C4 -127°; C2-C3-O5-C6 140°; C3-O5-C6-C7 -81°; O5-C6-C7-C8 120°; C7-C8-C9-C10 -122° | 1.61
5: C1-C2-C3-C4 119°; C2-C3-O5-C6 68°; C3-O5-C6-C7 174°; O5-C6-C7-C8 132°; C7-C8-C9-C10 82° | 1.62